Conformers (calculated, gas phase, atoms numbered as in the SMILES, hydrogens last, from a machine-learned potential, ±0.1 kcal/mol):

**C=C/C=C/C=C\C=C\C1CC1**

conformer	shape	relative energy (kcal/mol)
1	C1-C2-C3-C4 -180°; C3-C4-C5-C6 -179°; C5-C6-C7-C8 179°; C7-C8-C9-C10 -18°	0.00
2	C1-C2-C3-C4 -180°; C3-C4-C5-C6 175°; C5-C6-C7-C8 -41°; C7-C8-C9-C10 -20°	3.10
3	C1-C2-C3-C4 27°; C3-C4-C5-C6 179°; C5-C6-C7-C8 -180°; C7-C8-C9-C10 -90°	3.11
4	C1-C2-C3-C4 -179°; C3-C4-C5-C6 37°; C5-C6-C7-C8 -174°; C7-C8-C9-C10 -16°	3.21
5	C1-C2-C3-C4 179°; C3-C4-C5-C6 -38°; C5-C6-C7-C8 174°; C7-C8-C9-C10 37°	3.54

**C=C/C=C/C=C/C=C/C1CCC1**

conformer	shape	relative energy (kcal/mol)
1	C1-C2-C3-C4 180°; C3-C4-C5-C6 180°; C5-C6-C7-C8 -180°; C7-C8-C9-C10 -128°	0.00
2	C1-C2-C3-C4 -180°; C3-C4-C5-C6 -180°; C5-C6-C7-C8 180°; C7-C8-C9-C10 -131°	1.06
3	C1-C2-C3-C4 180°; C3-C4-C5-C6 180°; C5-C6-C7-C8 180°; C7-C8-C9-C10 -53°	1.88
4	C1-C2-C3-C4 -24°; C3-C4-C5-C6 -180°; C5-C6-C7-C8 -180°; C7-C8-C9-C10 -116°	3.62
5	C1-C2-C3-C4 180°; C3-C4-C5-C6 -180°; C5-C6-C7-C8 180°; C7-C8-C9-C10 -50°	3.64

**C=C/C=C/C=C\C=C\C1CCC1**

conformer	shape	relative energy (kcal/mol)
1	C1-C2-C3-C4 -180°; C3-C4-C5-C6 -180°; C5-C6-C7-C8 180°; C7-C8-C9-C10 -128°	0.00
2	C1-C2-C3-C4 179°; C3-C4-C5-C6 179°; C5-C6-C7-C8 -179°; C7-C8-C9-C10 132°	1.07
3	C1-C2-C3-C4 180°; C3-C4-C5-C6 180°; C5-C6-C7-C8 -180°; C7-C8-C9-C10 -51°	3.59
4	C1-C2-C3-C4 -28°; C3-C4-C5-C6 179°; C5-C6-C7-C8 -180°; C7-C8-C9-C10 54°	4.98
5	C1-C2-C3-C4 180°; C3-C4-C5-C6 -38°; C5-C6-C7-C8 173°; C7-C8-C9-C10 -47°	5.05

**C=C/C=C/C=C/C=C/CC(=O)O**

conformer	shape	relative energy (kcal/mol)
1	C1-C2-C3-C4 180°; C3-C4-C5-C6 -179°; C5-C6-C7-C8 -179°; C7-C8-C9-C10 -127°; C8-C9-C10-O11 -13°	0.00
2	C1-C2-C3-C4 -180°; C3-C4-C5-C6 -180°; C5-C6-C7-C8 -180°; C7-C8-C9-C10 -116°; C8-C9-C10-O11 122°	0.25
3	C1-C2-C3-C4 -179°; C3-C4-C5-C6 180°; C5-C6-C7-C8 -29°; C7-C8-C9-C10 -130°; C8-C9-C10-O11 -11°	3.02
4	C1-C2-C3-C4 -28°; C3-C4-C5-C6 180°; C5-C6-C7-C8 179°; C7-C8-C9-C10 -130°; C8-C9-C10-O11 -12°	3.11
5	C1-C2-C3-C4 -180°; C3-C4-C5-C6 179°; C5-C6-C7-C8 -27°; C7-C8-C9-C10 130°; C8-C9-C10-O11 7°	3.15

**C=C/C=C/C=C/C=C\CC(=O)O**

conformer	shape	relative energy (kcal/mol)
1	C1-C2-C3-C4 179°; C3-C4-C5-C6 180°; C5-C6-C7-C8 180°; C7-C8-C9-C10 148°; C8-C9-C10-O11 10°	0.00
2	C1-C2-C3-C4 -179°; C3-C4-C5-C6 -179°; C5-C6-C7-C8 -178°; C7-C8-C9-C10 -98°; C8-C9-C10-O11 108°	0.25
3	C1-C2-C3-C4 180°; C3-C4-C5-C6 -180°; C5-C6-C7-C8 -180°; C7-C8-C9-C10 -94°; C8-C9-C10-O11 -156°	2.94
4	C1-C2-C3-C4 -27°; C3-C4-C5-C6 179°; C5-C6-C7-C8 180°; C7-C8-C9-C10 -145°; C8-C9-C10-O11 -10°	3.14
5	C1-C2-C3-C4 180°; C3-C4-C5-C6 -18°; C5-C6-C7-C8 -180°; C7-C8-C9-C10 141°; C8-C9-C10-O11 12°	3.22

**C=C/C=C/C=C\C=C/CC(=O)O**

conformer	shape	relative energy (kcal/mol)
1	C1-C2-C3-C4 179°; C3-C4-C5-C6 -180°; C5-C6-C7-C8 -180°; C7-C8-C9-C10 -161°; C8-C9-C10-O11 -9°	0.00
2	C1-C2-C3-C4 -180°; C3-C4-C5-C6 -180°; C5-C6-C7-C8 177°; C7-C8-C9-C10 93°; C8-C9-C10-O11 -109°	0.37
3	C1-C2-C3-C4 179°; C3-C4-C5-C6 175°; C5-C6-C7-C8 -53°; C7-C8-C9-C10 -131°; C8-C9-C10-O11 122°	2.58
4	C1-C2-C3-C4 179°; C3-C4-C5-C6 179°; C5-C6-C7-C8 179°; C7-C8-C9-C10 -92°; C8-C9-C10-O11 -156°	3.09
5	C1-C2-C3-C4 -28°; C3-C4-C5-C6 180°; C5-C6-C7-C8 -180°; C7-C8-C9-C10 -168°; C8-C9-C10-O11 -8°	3.09